## Calculated isomers (gas phase, 298.15 K, from a machine-learned potential, ±0.011 eV)

### C10H18N2O2

isomer: enthalpy above the lowest of these (eV)
C1CNC[C@H]2N[C@H]3OCOC[C@@H]3[C@@H]2C1: 0.421
C1CNC[C@H]2N[C@@H]3OCOC[C@H]3[C@H]2C1: 0.364
C1CNC[C@H]2N[C@H]3OCOC[C@H]3[C@@H]2C1: 0.055
C1CNC[C@H]2N[C@H]3OCOC[C@H]3[C@H]2C1: 0.000

### C13H12FNS

C=C[C@H](S/C=C/CF)c1ccc(C#N)cc1: 0.021
C=C[C@H](S/C=C\CF)c1ccc(C#N)cc1: 0.000